Acidities, computed (isolated molecules, 298.15 K, ±0.6 kcal/mol)

COC(CC(N)=O)=NCOC(C)=O

ion formed	atom	deprotonation enthalpy (kcal/mol)
COC([CH-]C(N)=O)=NCOC(C)=O	C	348.1
COC(CC([NH-])=O)=NCOC(C)=O	N	353.7
[CH2-]C(=O)OCN=C(CC(N)=O)OC	C	355.5

CNc1cc[nH]n1

ion formed	atom	deprotonation enthalpy (kcal/mol)
CNc1cc[n-]n1	N	355.8
C[N-]c1cc[nH]n1	N	373.3

O=C(CC1CO1)ON=CC1CCC1

ion formed	atom	deprotonation enthalpy (kcal/mol)
O=C([CH-]C1CO1)ON=CC1CCC1	C	356.9

CN(C)C1CC(S(C)(=O)=O)OC1=O

ion formed	atom	deprotonation enthalpy (kcal/mol)
CN(C)[C-]1CC(S(C)(=O)=O)OC1=O	C	352.1
[CH2-]S(=O)(=O)C1CC(N(C)C)C(=O)O1	C	356.0
CN(C)C1C[C-](S(C)(=O)=O)OC1=O	C	360.8

C=C(O)CCF

ion formed	atom	deprotonation enthalpy (kcal/mol)
C=C([O-])CCF	O	350.0

O=C(O)CC(=O)c1ccccc1

ion formed	atom	deprotonation enthalpy (kcal/mol)
O=C(O)[CH-]C(=O)c1ccccc1	C	327.0
O=C([O-])CC(=O)c1ccccc1	O	335.2